## Calculated geometry (gas phase, Å, at the energy minimum)

### CCOc1cn([C@@H](C)N2c3nn[nH]c3[C@H]3CCCC[C@H]32)nc1F, C15H21FN6O

Rotational constants (GHz): 0.372, 0.206, 0.187

44
C15H21FN6O
H 0.85 5.83 2.02
H -0.47 6.18 0.90
H 2.64 -0.35 -2.05
C 1.41 -0.58 0.49
F -2.12 2.35 -2.20
N -0.62 -1.66 0.86
C -0.14 4.09 1.27
H 0.99 -3.43 0.17
C -0.20 -1.83 -0.58
H -3.04 -2.72 1.14
H -3.98 -1.23 0.94
H -0.86 4.02 2.09
H 1.53 -4.51 -1.99
C -3.07 -1.75 0.66
C 0.36 5.50 1.11
H -1.90 -0.80 2.19
C -1.87 -0.95 1.11
N 0.87 -0.67 2.66
N -2.26 0.58 -0.75
C 1.17 -3.48 -1.96
H 0.55 -3.33 -2.85
C 0.36 -3.25 -0.70
N 2.33 0.06 1.25
H -1.07 -1.70 -1.23
H -3.07 -1.87 -0.42
C -1.27 1.49 1.06
H -0.48 -3.95 -0.63
H 2.96 -2.65 -1.11
N 2.00 -0.00 2.56
H 0.36 0.20 -1.15
H 2.98 -2.69 -2.87
N -1.90 0.40 0.54
C 0.87 -0.73 -0.89
C -1.25 2.45 0.07
C 0.51 -1.02 1.41
H -0.89 1.49 2.07
C 2.34 -2.50 -2.00
C -1.88 1.81 -1.02
H 0.68 3.40 1.48
O -0.78 3.71 0.06
H 1.06 5.56 0.28
H 1.27 -0.93 -2.98
C 1.82 -1.07 -2.04
H 3.18 0.52 0.99

### CCOc1cn[nH]c1N(C)[C@@H]1CC[C@@H](C(F)F)[C@H]2CCC[C@H]2C1, C17H27F2N3O

Rotational constants (GHz): 0.431, 0.163, 0.143

50
C17H27F2N3O
C 4.35 1.20 0.21
H 0.21 -3.64 1.55
H -3.03 -0.16 -4.12
H -4.86 -0.12 0.19
H 2.61 -0.86 -0.71
C -2.75 -0.91 0.26
H 2.97 0.91 1.73
C 1.57 1.53 -1.44
C 0.31 2.38 -1.57
C 1.92 1.71 0.04
C -0.49 1.99 -0.33
H 1.94 -1.43 2.22
F 5.31 0.54 0.92
H 0.09 -0.76 -0.10
C 0.55 1.74 0.78
N -0.72 -1.75 1.58
C 2.97 0.76 0.65
H 2.33 2.72 0.14
C -2.40 -0.56 -3.32
H 4.53 2.27 0.35
C 0.20 0.53 1.64
C -0.64 -3.14 1.11
H -4.07 -1.01 -2.02
C -2.02 -1.25 1.39
H -1.04 1.07 -0.54
N -2.85 -1.01 2.43
H 1.71 -2.47 0.83
C 2.79 -0.73 0.35
H -0.23 2.21 -2.50
H -1.47 0.01 -3.29
C -3.12 -0.45 -2.00
H -1.22 2.74 -0.04
H -0.58 -3.20 0.02
H 2.38 1.84 -2.10
H 0.58 3.44 -1.54
H 0.81 0.51 2.55
H -0.83 0.69 1.98
H -2.63 -1.15 3.40
F 4.58 0.91 -1.10
C 0.30 -0.85 0.97
O -2.27 -1.01 -1.01
H 0.56 2.60 1.46
C -4.00 -0.47 0.74
H -2.16 -1.59 -3.54
H 3.73 -1.23 0.57
H -3.34 0.59 -1.75
N -4.05 -0.55 2.08
H 1.33 0.49 -1.67
C 1.69 -1.43 1.15
H -1.54 -3.65 1.43

### CCOc1cn[nH]c1N(C)[C@@H]1CC[C@H](C(F)F)[C@@H]2CCC[C@@H]2C1, C17H27F2N3O

Rotational constants (GHz): 0.322, 0.203, 0.179

50
C17H27F2N3O
C -1.71 1.78 -0.77
C 1.24 -0.14 2.75
F 2.16 4.02 1.20
C 0.43 1.87 1.62
H 0.36 1.18 -1.12
C 1.61 -3.02 -1.09
O 0.40 -2.28 -0.92
H 1.76 -1.60 -3.47
C -2.08 0.41 -0.20
H 2.44 -2.33 -1.25
H -1.65 1.57 2.25
H -2.19 1.88 -1.74
C -0.21 2.09 -0.88
H 1.24 -1.15 2.34
H -1.60 -0.91 1.41
H -0.06 2.77 -1.72
H 2.72 -4.44 0.06
C -0.77 0.97 1.98
N -2.22 -0.58 -1.28
C -2.81 -1.85 -0.84
C 0.33 2.76 0.38
H -3.72 -1.63 -0.28
C 1.68 3.39 0.09
C -1.09 -0.76 -2.09
H 2.44 2.68 -0.25
H 2.55 1.41 1.91
N -0.99 -0.13 -3.28
H 0.55 2.55 2.47
H -0.14 0.93 4.05
H 1.92 -3.20 1.03
H -3.09 0.50 0.22
C 0.81 -1.23 -3.16
C 1.62 0.89 1.67
H -1.69 0.47 -3.68
H 1.76 0.40 0.70
N 0.14 -0.38 -3.95
H -0.78 -0.62 3.50
H -2.14 -2.44 -0.21
C 1.82 -3.85 0.16
C -0.19 0.25 3.20
H 0.97 -4.52 0.32
C -1.14 -0.06 0.91
H -0.23 -0.45 0.45
F 1.56 4.35 -0.87
H 1.52 -3.66 -1.97
H -3.07 -2.44 -1.71
H -2.16 2.55 -0.13
H -0.33 3.60 0.61
H 1.93 -0.13 3.59
C 0.08 -1.50 -1.98

### CCOc1cnc(Br)nc1, C6H7BrN2O

Rotational constants (GHz): 4.940, 0.338, 0.318

17
C6H7BrN2O
H -2.22 -1.45 0.23
H 0.52 -0.08 -3.34
Br -2.18 0.63 4.56
H 1.03 1.23 1.04
H 1.92 -0.10 -0.62
H 1.48 -1.42 -2.69
H 0.96 1.24 -1.27
O -0.10 -0.47 -0.83
C -1.49 0.31 2.83
C -1.68 -0.77 0.87
N -0.38 0.94 2.52
C 1.10 0.16 -1.29
H 2.26 0.12 -3.08
N -2.18 -0.54 2.08
C -0.51 -0.16 0.41
C 1.35 -0.34 -2.69
C 0.12 0.71 1.29

### CCOc1cnc(/C=C/N2CNCC[C@@H](C(=O)O)C2)c2c[nH]nc12, C16H21N5O3

Rotational constants (GHz): 0.462, 0.107, 0.093

45
C16H21N5O3
C 0.46 1.07 1.16
C 0.48 0.07 0.24
N 1.28 2.15 1.21
C 2.19 2.43 0.12
C -0.47 -1.04 0.32
C 1.06 3.20 2.19
H 1.73 5.00 1.52
C -2.29 -2.10 1.29
H 0.59 2.31 -1.29
N -0.01 -3.58 -2.18
C -2.96 -5.46 0.42
H 2.26 3.18 -4.16
N -1.08 -4.09 -1.55
H 0.18 2.89 2.76
H -2.54 -5.64 -0.57
O 3.51 2.81 -2.31
H -3.04 -2.05 2.07
H 1.19 0.05 -0.56
N 0.85 4.52 1.64
H -3.90 -5.99 0.50
H -2.43 -5.71 2.49
H -0.73 3.84 0.47
C -2.32 -3.17 0.43
H 1.72 5.10 -0.85
C 2.32 2.97 -2.31
H 0.36 -4.08 -2.97
C 1.43 2.98 -1.09
H 1.29 -1.92 -2.12
C 0.88 4.39 -0.87
N -1.41 -1.05 1.24
C -2.00 -5.90 1.51
H 0.27 4.66 -1.73
H 1.90 3.27 2.88
H -0.27 1.01 1.95
O 1.62 3.18 -3.44
H 2.72 1.51 -0.15
C -1.32 -3.19 -0.57
C -0.39 -2.11 -0.62
O -3.32 -4.08 0.55
H -1.06 -5.36 1.43
H -1.79 -6.96 1.41
C 0.07 4.58 0.41
C 0.44 -2.42 -1.69
H 2.94 3.14 0.45
H -0.41 5.56 0.36

### CCOc1cnc(/C=C\N2CNCC[C@@H](C(=O)O)C2)c2c[nH]nc12, C16H21N5O3

Rotational constants (GHz): 0.449, 0.148, 0.131

45
C16H21N5O3
H 1.61 1.51 3.70
H -0.45 -0.11 3.52
H 0.35 1.29 0.94
C -1.28 0.01 -0.71
H 1.01 -2.47 -4.52
H -1.24 2.33 -2.81
C 1.71 -0.16 1.65
H -0.11 -3.69 -3.87
H -0.81 -0.75 1.91
H 3.09 -0.58 0.47
N -0.89 2.45 4.18
C 1.92 -4.39 -4.14
N -1.77 1.02 2.40
H -3.02 2.22 1.34
C -2.04 1.83 3.59
C 0.11 2.98 3.26
O 1.18 -2.86 -2.49
H -2.66 1.64 -0.79
C 0.92 -3.31 -3.83
C -0.77 1.37 -2.87
H 1.83 -5.21 -3.43
C -2.11 1.03 -0.08
H -0.41 3.40 2.40
N -0.03 1.01 -3.93
H 0.63 3.81 3.75
C 0.07 -0.68 -2.67
C 0.34 -1.91 -2.01
H -2.77 2.59 3.29
C -0.74 0.28 -2.01
O 1.93 -1.11 2.35
H -0.45 1.84 4.85
H 1.97 2.49 2.29
H 2.93 -4.00 -4.09
H -2.50 1.20 4.36
N -1.02 -1.15 -0.14
C -0.23 -2.06 -0.78
C -0.61 0.15 2.47
N 0.51 -0.22 -3.86
O 2.43 0.13 0.55
C 0.62 0.86 1.90
C -2.30 1.42 1.21
H -0.04 -2.98 -0.24
H 1.75 -4.78 -5.15
H 0.16 1.56 -4.75
C 1.16 1.97 2.81